Calculated bond dissociation enthalpies (gas phase, 298.15 K, ±0.5 kcal/mol):

CN=C(C)[Si](C)(C)C

| bond | radicals formed | bond dissociation enthalpy (kcal/mol) |
| --- | --- | --- |
| C-H | [CH2][Si](C)(C)C(C)=NC + [H] (hydrogen atom) | 101.0 |
| C-Si | CN=C(C)[Si](C)C + [CH3] (methyl radical) | 90.8 |
| C-H | [CH2]C(=NC)[Si](C)(C)C + [H] (hydrogen atom) | 90.0 |
| C-H | [CH2]N=C(C)[Si](C)(C)C + [H] (hydrogen atom) | 86.1 |
| C-Si | C[C]=NC + C[Si](C)C | 82.2 |
| C-C | CN=[C][Si](C)(C)C + [CH3] (methyl radical) | 78.6 |
| C-N | [CH3] (methyl radical) + CC(=[N])[Si](C)(C)C | 65.6 |

CC=C=CF

| bond | radicals formed | bond dissociation enthalpy (kcal/mol) |
| --- | --- | --- |
| C-H | CC=C=[C]F + [H] (hydrogen atom) | 103.4 |
| C-F | [CH]=C=CC + [F] (fluorine atom) | 97.8 |
| C-H | [CH2]C=C=CF + [H] (hydrogen atom) | 88.5 |
| C-H | C[C]=C=CF + [H] (hydrogen atom) | 86.3 |
| C-C | [CH3] (methyl radical) + [CH]=C=CF | 79.6 |

NNc1ncnc(C(F)(F)F)n1

| bond | radicals formed | bond dissociation enthalpy (kcal/mol) |
| --- | --- | --- |
| C-F | NNc1ncnc([C](F)F)n1 + [F] (fluorine atom) | 117.7 |
| C-H | NNc1n[c]nc(C(F)(F)F)n1 + [H] (hydrogen atom) | 108.8 |
| C-C | NNc1n[c]ncn1 + F[C](F)F | 101.8 |
| C-N | [NH]N + FC(F)(F)c1n[c]ncn1 | 96.3 |
| N-H | [NH]Nc1ncnc(C(F)(F)F)n1 + [H] (hydrogen atom) | 83.9 |
| N-H | N[N]c1ncnc(C(F)(F)F)n1 + [H] (hydrogen atom) | 81.8 |
| N-N | [NH2] (amino radical) + [NH]c1ncnc(C(F)(F)F)n1 | 74.8 |

C[N+](C)([O-])CCc1ccco1

| bond | radicals formed | bond dissociation enthalpy (kcal/mol) |
| --- | --- | --- |
| C-H | C[N+](C)([O-])CCc1[c]cco1 + [H] (hydrogen atom) | 120.4 |
| C-H | C[N+](C)([O-])CCc1c[c]co1 + [H] (hydrogen atom) | 119.8 |
| C-H | C[N+](C)([O-])CCc1cc[c]o1 + [H] (hydrogen atom) | 119.7 |
| C-C | [CH2]C[N+](C)(C)[O-] + [c]1ccco1 | 112.5 |
| C-H | [CH2][N+](C)([O-])CCc1ccco1 + [H] (hydrogen atom) | 102.2 |
| C-H | C[N+](C)([O-])[CH]Cc1ccco1 + [H] (hydrogen atom) | 101.5 |
| C-H | C[N+](C)([O-])C[CH]c1ccco1 + [H] (hydrogen atom) | 84.7 |
| C-C | [CH2][N+](C)(C)[O-] + [CH2]c1ccco1 | 76.0 |